Effects of one substituent, computed (gas phase, 298.15 K, ±2 kJ/mol):

Bond dissociation enthalpy:

{"substituent": "methoxycarbonyl", "molecule": "COC(=O)COC(=O)COO", "product": "COC(=O)C[O] + O=[C]COO", "bond_dissociation_enthalpy_kj_per_mol": 428}
{"substituent": "amino", "molecule": "NCOC(=O)COO", "product": "NC[O] + O=[C]COO", "bond_dissociation_enthalpy_kj_per_mol": 419}
{"substituent": "methyl", "molecule": "CCOC(=O)COO", "product": "CC[O] + O=[C]COO", "bond_dissociation_enthalpy_kj_per_mol": 423}
{"substituent": "H", "molecule": "COC(=O)COO", "product": "C[O] + O=[C]COO", "bond_dissociation_enthalpy_kj_per_mol": 423}
{"substituent": "chloro", "molecule": "O=C(COO)OCCl", "product": "O=[C]COO + [O]CCl", "bond_dissociation_enthalpy_kj_per_mol": 397}
{"substituent": "vinyl", "molecule": "C=CCOC(=O)COO", "product": "C=CC[O] + O=[C]COO", "bond_dissociation_enthalpy_kj_per_mol": 422}
{"substituent": "acetyl", "molecule": "CC(=O)COC(=O)COO", "product": "CC(=O)C[O] + O=[C]COO", "bond_dissociation_enthalpy_kj_per_mol": 418}
{"substituent": "dimethylamino", "molecule": "CN(C)COC(=O)COO", "product": "CN(C)C[O] + O=[C]COO", "bond_dissociation_enthalpy_kj_per_mol": 421}

{"substituent": "cyclopropyl", "molecule": "CSc1cccc(C(=O)NCC2CC2)c1", "product": "CSc1[c]c(C(=O)NCC2CC2)ccc1 + [H]", "bond_dissociation_enthalpy_kj_per_mol": 464}
{"substituent": "ethynyl", "molecule": "C#CCNC(=O)c1cccc(SC)c1", "product": "C#CCNC(=O)c1[c]c(SC)ccc1 + [H]", "bond_dissociation_enthalpy_kj_per_mol": 465}
{"substituent": "H", "molecule": "CNC(=O)c1cccc(SC)c1", "product": "CNC(=O)c1[c]c(SC)ccc1 + [H]", "bond_dissociation_enthalpy_kj_per_mol": 464}
{"substituent": "trifluoromethyl", "molecule": "CSc1cccc(C(=O)NCC(F)(F)F)c1", "product": "CSc1[c]c(C(=O)NCC(F)(F)F)ccc1 + [H]", "bond_dissociation_enthalpy_kj_per_mol": 464}
{"substituent": "acetoxy", "molecule": "CSc1cccc(C(=O)NCOC(C)=O)c1", "product": "CSc1[c]c(C(=O)NCOC(C)=O)ccc1 + [H]", "bond_dissociation_enthalpy_kj_per_mol": 478}
{"substituent": "mercapto", "molecule": "CSc1cccc(C(=O)NCS)c1", "product": "CSc1[c]c(C(=O)NCS)ccc1 + [H]", "bond_dissociation_enthalpy_kj_per_mol": 469}
{"substituent": "nitro", "molecule": "CSc1cccc(C(=O)NC[N+](=O)[O-])c1", "product": "CSc1[c]c(C(=O)NC[N+](=O)[O-])ccc1 + [H]", "bond_dissociation_enthalpy_kj_per_mol": 470}
{"substituent": "hydroxymethyl", "molecule": "CSc1cccc(C(=O)NCCO)c1", "product": "CSc1[c]c(C(=O)NCCO)ccc1 + [H]", "bond_dissociation_enthalpy_kj_per_mol": 465}
{"substituent": "phenyl", "molecule": "CSc1cccc(C(=O)NCc2ccccc2)c1", "product": "CSc1[c]c(C(=O)NCc2ccccc2)ccc1 + [H]", "bond_dissociation_enthalpy_kj_per_mol": 464}
{"substituent": "vinyl", "molecule": "C=CCNC(=O)c1cccc(SC)c1", "product": "C=CCNC(=O)c1[c]c(SC)ccc1 + [H]", "bond_dissociation_enthalpy_kj_per_mol": 468}
{"substituent": "fluoro", "molecule": "CSc1cccc(C(=O)NCF)c1", "product": "CSc1[c]c(C(=O)NCF)ccc1 + [H]", "bond_dissociation_enthalpy_kj_per_mol": 469}
{"substituent": "acetyl", "molecule": "CSc1cccc(C(=O)NCC(C)=O)c1", "product": "CSc1[c]c(C(=O)NCC(C)=O)ccc1 + [H]", "bond_dissociation_enthalpy_kj_per_mol": 464}
{"substituent": "methyl", "molecule": "CCNC(=O)c1cccc(SC)c1", "product": "CCNC(=O)c1[c]c(SC)ccc1 + [H]", "bond_dissociation_enthalpy_kj_per_mol": 464}
{"substituent": "amino", "molecule": "CSc1cccc(C(=O)NCN)c1", "product": "CSc1[c]c(C(=O)NCN)ccc1 + [H]", "bond_dissociation_enthalpy_kj_per_mol": 468}
{"substituent": "methoxycarbonyl", "molecule": "COC(=O)CNC(=O)c1cccc(SC)c1", "product": "COC(=O)CNC(=O)c1[c]c(SC)ccc1 + [H]", "bond_dissociation_enthalpy_kj_per_mol": 470}
{"substituent": "carboxy", "molecule": "CSc1cccc(C(=O)NCC(=O)O)c1", "product": "CSc1[c]c(C(=O)NCC(=O)O)ccc1 + [H]", "bond_dissociation_enthalpy_kj_per_mol": 464}
{"substituent": "hydroxy", "molecule": "CSc1cccc(C(=O)NCO)c1", "product": "CSc1[c]c(C(=O)NCO)ccc1 + [H]", "bond_dissociation_enthalpy_kj_per_mol": 470}
{"substituent": "bromo", "molecule": "CSc1cccc(C(=O)NCBr)c1", "product": "CSc1[c]c(C(=O)NCBr)ccc1 + [H]", "bond_dissociation_enthalpy_kj_per_mol": 468}
{"substituent": "dimethylamino", "molecule": "CSc1cccc(C(=O)NCN(C)C)c1", "product": "CSc1[c]c(C(=O)NCN(C)C)ccc1 + [H]", "bond_dissociation_enthalpy_kj_per_mol": 460}
{"substituent": "tert-butyl", "molecule": "CSc1cccc(C(=O)NCC(C)(C)C)c1", "product": "CSc1[c]c(C(=O)NCC(C)(C)C)ccc1 + [H]", "bond_dissociation_enthalpy_kj_per_mol": 463}

Proton affinity:

{"substituent": "phenyl", "molecule": "CC(=O)CC(=O)c1ccccc1", "product": "CC(=O)CC(=[OH+])c1ccccc1", "proton_affinity_kj_per_mol": 898}
{"substituent": "carboxymethyl", "molecule": "CC(=O)CC(=O)CC(=O)O", "product": "CC(=O)CC(=[OH+])CC(=O)O", "proton_affinity_kj_per_mol": 856}
{"substituent": "chloromethyl", "molecule": "CC(=O)CC(=O)CCl", "product": "CC(=O)CC(=[OH+])CCl", "proton_affinity_kj_per_mol": 810}
{"substituent": "allyl", "molecule": "C=CCC(=O)CC(C)=O", "product": "C=CCC(=[OH+])CC(C)=O", "proton_affinity_kj_per_mol": 873}
{"substituent": "4-(trifluoromethyl)phenyl", "molecule": "CC(=O)CC(=O)c1ccc(C(F)(F)F)cc1", "product": "CC(=O)CC(=[OH+])c1ccc(C(F)(F)F)cc1", "proton_affinity_kj_per_mol": 873}
{"substituent": "phenoxy", "molecule": "CC(=O)CC(=O)Oc1ccccc1", "product": "CC(=O)CC(=[OH+])Oc1ccccc1", "proton_affinity_kj_per_mol": 877}
{"substituent": "methoxy", "molecule": "COC(=O)CC(C)=O", "product": "COC(=[OH+])CC(C)=O", "proton_affinity_kj_per_mol": 876}
{"substituent": "cyclopropyl", "molecule": "CC(=O)CC(=O)C1CC1", "product": "CC(=O)CC(=[OH+])C1CC1", "proton_affinity_kj_per_mol": 895}
{"substituent": "4-methoxyphenyl", "molecule": "COc1ccc(C(=O)CC(C)=O)cc1", "product": "COc1ccc(C(=[OH+])CC(C)=O)cc1", "proton_affinity_kj_per_mol": 924}
{"substituent": "methylthio", "molecule": "CSC(=O)CC(C)=O", "product": "CSC(=[OH+])CC(C)=O", "proton_affinity_kj_per_mol": 877}
{"substituent": "mercapto", "molecule": "CC(=O)CC(=O)S", "product": "CC(=O)CC(=[OH+])S", "proton_affinity_kj_per_mol": 854}